Reaction thermochemistry, computed (isolated molecules, 298.15 K, ±3 kJ/mol)

| reaction | type | ΔH (kJ/mol) | ΔG (kJ/mol) |
| --- | --- | --- | --- |
| O=Cc1c[nH]c(Cc2ccccc2)n1 + methane, C → formaldehyde, C=O + Cc1c[nH]c(Cc2ccccc2)n1 | exchange of groups with methane | 53 | 47 |